# Reaction enthalpies from bond strengths (calculated, gas phase, 298.15 K, bond dissociation enthalpies in kJ/mol, ±3 kJ/mol)

C=CCNS(=O)(=O)c1cccc(C#N)c1 + N (ammonia) -> N#Cc1cccc(S(N)(=O)=O)c1 + C=CCN
Broken: S-N in C=CCNS(=O)(=O)c1cccc(C#N)c1 317.2, N-H in N (ammonia) 448.6
Formed: S-N in N#Cc1cccc(S(N)(=O)=O)c1 323.9, N-H in C=CCN 420.2
ΔH = 765.8 - 744.1 = 21.7 kJ/mol

C=CCNS(=O)(=O)c1cccc(C(=O)O)c1 + C (methane) -> C=CCNS(=O)(=O)c1cccc(C)c1 + O=CO (formic acid)
Broken: C-C in C=CCNS(=O)(=O)c1cccc(C(=O)O)c1 445.1, C-H in C (methane) 438.0
Formed: C-C in C=CCNS(=O)(=O)c1cccc(C)c1 435.2, C-H in O=CO (formic acid) 411.6
ΔH = 883.1 - 846.8 = 36.3 kJ/mol